## Enthalpies of isomers of C7H8O3 (calculated, gas phase, 298.15 K, machine-learned potential, ±0.5 kcal/mol)

isomer	enthalpy above the lowest of these (kcal/mol)
O=C(O)CCc1ccco1	0.0
CC#CC(=O)CC(=O)OC	38.7
C#C[C@H]1C[C@H](CO)C(=O)O1	38.8
C#CCC(=O)C(=O)CCO	53.4